# Bond dissociation enthalpy by substituent (computed, gas phase, 298.15 K, from a machine-learned potential, ±0.6 kcal/mol)

| substituent | molecule | product | bond dissociation enthalpy (kcal/mol) |
| --- | --- | --- | --- |
| methoxy | COCC(=O)Nc1cccc(C(=O)O)c1 | COCC(=O)Nc1[c]ccc(C(=O)O)c1 + [H] | 113.6 |
| cyclopropyl | O=C(CC1CC1)Nc1cccc(C(=O)O)c1 | O=C(CC1CC1)Nc1[c]ccc(C(=O)O)c1 + [H] | 112.5 |
| acetoxy | CC(=O)OCC(=O)Nc1cccc(C(=O)O)c1 | CC(=O)OCC(=O)Nc1[c]ccc(C(=O)O)c1 + [H] | 113.7 |
| fluoro | O=C(CF)Nc1cccc(C(=O)O)c1 | O=C(CF)Nc1[c]ccc(C(=O)O)c1 + [H] | 113.7 |
| trifluoromethyl | O=C(CC(F)(F)F)Nc1cccc(C(=O)O)c1 | O=C(CC(F)(F)F)Nc1[c]ccc(C(=O)O)c1 + [H] | 113.5 |
| ethynyl | C#CCC(=O)Nc1cccc(C(=O)O)c1 | C#CCC(=O)Nc1[c]ccc(C(=O)O)c1 + [H] | 113.5 |
| acetamido | CC(=O)NCC(=O)Nc1cccc(C(=O)O)c1 | CC(=O)NCC(=O)Nc1[c]ccc(C(=O)O)c1 + [H] | 113.4 |
| H | CC(=O)Nc1cccc(C(=O)O)c1 | CC(=O)Nc1[c]ccc(C(=O)O)c1 + [H] | 113.4 |
| isopropyl | CC(C)CC(=O)Nc1cccc(C(=O)O)c1 | CC(C)CC(=O)Nc1[c]ccc(C(=O)O)c1 + [H] | 113.4 |
| formyl | O=CCC(=O)Nc1cccc(C(=O)O)c1 | O=CCC(=O)Nc1[c]ccc(C(=O)O)c1 + [H] | 113.3 |
| acetyl | CC(=O)CC(=O)Nc1cccc(C(=O)O)c1 | CC(=O)CC(=O)Nc1[c]ccc(C(=O)O)c1 + [H] | 113.3 |
| methyl | CCC(=O)Nc1cccc(C(=O)O)c1 | CCC(=O)Nc1[c]ccc(C(=O)O)c1 + [H] | 113.4 |
| aminomethyl | NCCC(=O)Nc1cccc(C(=O)O)c1 | NCCC(=O)Nc1[c]ccc(C(=O)O)c1 + [H] | 113.3 |
| mercapto | O=C(CS)Nc1cccc(C(=O)O)c1 | O=C(CS)Nc1[c]ccc(C(=O)O)c1 + [H] | 113.5 |
| vinyl | C=CCC(=O)Nc1cccc(C(=O)O)c1 | C=CCC(=O)Nc1[c]ccc(C(=O)O)c1 + [H] | 113.5 |
| methylthio | CSCC(=O)Nc1cccc(C(=O)O)c1 | CSCC(=O)Nc1[c]ccc(C(=O)O)c1 + [H] | 113.6 |
| hydroxy | O=C(CO)Nc1cccc(C(=O)O)c1 | O=C(CO)Nc1[c]ccc(C(=O)O)c1 + [H] | 113.3 |
| methoxycarbonyl | COC(=O)CC(=O)Nc1cccc(C(=O)O)c1 | COC(=O)CC(=O)Nc1[c]ccc(C(=O)O)c1 + [H] | 113.3 |
| hydroxymethyl | O=C(CCO)Nc1cccc(C(=O)O)c1 | O=C(CCO)Nc1[c]ccc(C(=O)O)c1 + [H] | 113.5 |
| carboxy | O=C(O)CC(=O)Nc1cccc(C(=O)O)c1 | O=C(O)CC(=O)Nc1[c]ccc(C(=O)O)c1 + [H] | 113.5 |